Dissociation curves (calculated, gas phase, molecules kept rigid in the shapes that they have in contact, zero with the same shapes far apart, machine-learned potential, ±0.1 kcal/mol):

**CS(=O)(=O)C=S and C#N (hydrogen cyanide), O···C**

distance (Å): energy (kcal/mol)
- 2.58: -2.6
- 2.78: -4.7
- 2.98: -5.2
- 3.18: -4.9
- 3.38: -4.3
- 3.68: -3.4
- 3.98: -2.6
- 4.48: -1.7
- 4.98: -1.1
- 5.98: -0.5
- 6.98: -0.3
- 8.98: -0.1

**CC(C)C(=O)O and CO (methanol), H···O**

- 1.36: -3.7
- 1.56: -10.4
- 1.76: -11.9
- 1.96: -11.1
- 2.16: -9.6
- 2.46: -7.2
- 2.76: -5.3
- 3.26: -3.0
- 3.76: -1.8
- 4.76: -0.7
- 5.76: -0.3
- 7.76: -0.1

**C[C@@H]1CCN1 and CCO (ethanol), N···H**

- 1.49: -3.4
- 1.69: -8.2
- 1.89: -9.3
- 2.09: -8.7
- 2.29: -7.6
- 2.59: -5.7
- 2.89: -4.2
- 3.39: -2.5
- 3.89: -1.5
- 4.89: -0.6
- 5.89: -0.3
- 7.89: -0.1